**Heats of reaction (calculated, isolated molecules, 298.15 K, from a machine-learned potential, ±0.7 kcal/mol)**

reaction: type | ΔH (kcal/mol)
CN(C)c1cscc1C(Br)CBr -> C=Cc1cscc1N(C)C + bromine, BrBr: reverse of the addition of bromine to the C=C bond | 26.7
CC(Br)c1cscc1N(C)C -> C=Cc1cscc1N(C)C + hydrogen bromide, Br: reverse of the addition of hydrogen bromide to the C=C bond | 16.6
ethylene, C=C + Cc1cscc1N(C)C -> C=Cc1cscc1N(C)C + methane, C: reverse of the exchange of groups with methane | -7.0
CN(C)c1cscc1CCO -> C=Cc1cscc1N(C)C + water, O: reverse of the addition of water to the C=C bond | 9.0
O=C(CCl)OCC(CF)C(=O)O + hydrogen chloride, Cl -> CC(=O)OCC(CF)C(=O)O + chlorine, ClCl: reverse of the chlorination of a saturated carbon | 22.1
acetic acid, CC(=O)O + O=C(O)C(CO)CF -> CC(=O)OCC(CF)C(=O)O + water, O: reverse of the hydrolysis of the C(=O)-O bond | -2.5
CNC(=O)C(CF)COC(C)=O + water, O -> CC(=O)OCC(CF)C(=O)O + methylamine, CN: reverse of the condensation of the acid with methylamine | 7.2
COC(=O)C(CF)COC(C)=O + water, O -> CC(=O)OCC(CF)C(=O)O + methanol, CO: reverse of the esterification with methanol | 6.1
CC(C)(Cl)CC(N)=O -> CC(C)(Cl)CC#N + water, O: reverse of the addition of water to the C≡N bond | 17.3
C=C(C)CC#N + hydrogen chloride, Cl -> CC(C)(Cl)CC#N: reverse of the loss of hydrogen chloride | -17.4
CC(Cl)(CCl)CC#N + hydrogen chloride, Cl -> CC(C)(Cl)CC#N + chlorine, ClCl: reverse of the chlorination of a saturated carbon | 26.5
CC(C)(O)CC#N + hydrogen chloride, Cl -> CC(C)(Cl)CC#N + water, O: reverse of the exchange of chlorine for hydroxyl | -2.9
[SiH3]CC1CC=CCC1Oc1ccccc1 -> [SiH3]CC=COc1ccccc1 + 1,3-butadiene, C=CC=C: reverse of the Diels-Alder reaction with 1,3-butadiene | 38.6
[SiH3]C(Cl)C=COc1ccccc1 + hydrogen chloride, Cl -> [SiH3]CC=COc1ccccc1 + chlorine, ClCl: reverse of the chlorination of a saturated carbon | 26.9
C=COc1ccccc1 + CC[SiH3] -> [SiH3]CC=COc1ccccc1 + methane, C: reverse of the exchange of groups with methane | -6.5
OC(C[SiH3])COc1ccccc1 -> [SiH3]CC=COc1ccccc1 + water, O: reverse of the addition of water to the C=C bond | 9.7